Reaction energies, calculated (gas phase, 298.15 K, ±3 kJ/mol)

reaction: heat of reaction (kJ/mol)
COOC(=O)CS(C)=O + ClCl → CS(=O)CC(=O)OOCCl + Cl: -123
COOC(=O)CS(C)=O + C → COOC(C)=O + CS(C)=O: 3
COOC(=O)CS(C)=O + ClCl → COOC(=O)CS(=O)CCl + Cl: -106
COOC(=O)CS(C)=O + [H][H] → CO + CS(=O)CC(=O)O: -315
COOC(=O)CS(C)=O + C → CCS(C)=O + COOC=O: 31